Distorted molecules: calculated positions (Å), relaxed positions (Å), forces (eV/Å, ±0.009) and work on the way back, half of force times distance (eV); atoms in the order of the SMILES, hydrogens last

N#CCC(=O)OC(=O)Cc1ccc(C#N)cc1

Positions:
N1 3.288 0.154 -0.068
C2 3.028 1.270 0.241
C3 2.804 2.671 0.667
C4 1.991 2.679 1.992
O5 2.048 3.664 2.685
O6 1.121 1.708 2.127
C7 0.374 1.144 1.050
O8 0.201 1.809 0.137
C9 -0.075 -0.209 1.422
C10 -0.804 -0.903 0.266
C11 -0.076 -1.392 -0.771
C12 -0.696 -2.035 -1.899
C13 -2.074 -2.033 -1.874
C14 -2.747 -2.638 -3.037
N15 -3.314 -3.130 -3.842
C16 -2.855 -1.515 -0.896
C17 -2.213 -0.940 0.231
H18 3.791 3.172 0.851
H19 2.297 3.163 -0.170
H20 0.775 -0.770 1.754
H21 -0.768 -0.156 2.276
H22 0.989 -1.344 -0.719
H23 -0.110 -2.386 -2.755
H24 -3.945 -1.544 -0.836
H25 -2.842 -0.530 1.066

Relaxed positions:
N1 3.245 0.169 -0.048
C2 3.085 1.275 0.249
C3 2.820 2.648 0.667
C4 1.952 2.739 1.915
O5 2.044 3.624 2.701
O6 1.100 1.680 2.153
C7 0.369 1.174 1.099
O8 0.168 1.803 0.103
C9 -0.108 -0.215 1.425
C10 -0.817 -0.862 0.273
C11 -0.078 -1.394 -0.783
C12 -0.718 -1.981 -1.863
C13 -2.113 -2.039 -1.891
C14 -2.781 -2.648 -3.005
N15 -3.322 -3.142 -3.902
C16 -2.860 -1.508 -0.840
C17 -2.207 -0.924 0.236
H18 3.750 3.166 0.887
H19 2.309 3.172 -0.139
H20 0.774 -0.785 1.718
H21 -0.744 -0.145 2.307
H22 1.003 -1.342 -0.761
H23 -0.149 -2.395 -2.681
H24 -3.939 -1.557 -0.871
H25 -2.786 -0.513 1.052

Forces:
N1 -0.950 2.944 0.853
C2 1.386 -2.480 -0.856
C3 1.110 -0.865 0.317
C4 0.323 3.107 -2.226
O5 0.065 -1.220 0.348
O6 -0.852 -1.808 1.668
C7 1.413 -0.648 3.692
O8 -1.245 1.914 -4.121
C9 -1.534 -0.936 -0.375
C10 -0.985 1.092 1.390
C11 0.025 -1.664 -2.284
C12 1.217 1.568 1.809
C13 -0.485 -1.609 -3.378
C14 4.026 3.640 6.574
N15 -3.892 -3.409 -5.836
C16 -0.398 1.357 3.355
C17 -0.464 -0.110 -0.185
H18 -0.974 -0.496 -0.163
H19 -0.157 0.158 0.571
H20 0.532 -0.293 0.120
H21 0.353 0.274 -0.147
H22 0.606 0.077 -0.081
H23 -0.402 0.022 0.524
H24 0.442 -0.184 -0.658
H25 0.838 -0.430 -0.912

Work:
N1 0.051
C2 0.030
C3 0.019
C4 0.173
O5 0.027
O6 0.056
C7 0.077
O8 0.085
C9 0.028
C10 0.034
C11 0.015
C12 0.062
C13 0.043
C14 0.019
N15 0.211
C16 0.100
C17 -0.003
H18 0.019
H19 0.009
H20 0.000
H21 0.003
H22 0.006
H23 0.027
H24 0.014
H25 0.026

Sum of the work: 1.129 eV. Energy above the relaxed shape: 1.124 eV

CO[C@@H]1CC[C@H]([Si](C)(C)C)C1

Positions:
C1 2.369 2.177 0.029
O2 1.832 1.303 -0.906
C3 2.194 -0.125 -0.558
C4 1.746 -0.921 -1.727
C5 0.240 -0.886 -1.528
C6 -0.035 -1.138 -0.064
Si7 -1.566 -0.178 0.503
C8 -1.817 -0.653 2.304
C9 -2.981 -0.918 -0.434
C10 -1.359 1.573 0.253
C11 1.276 -0.544 0.686
H12 2.034 2.065 1.063
H13 2.049 3.179 -0.380
H14 3.450 2.162 0.112
H15 3.284 -0.065 -0.228
H16 2.186 -0.467 -2.631
H17 2.265 -1.902 -1.519
H18 -0.156 -1.778 -2.114
H19 -0.099 -0.022 -1.980
H20 -0.159 -2.216 0.183
H21 -1.046 -0.273 2.864
H22 -2.800 -0.146 2.649
H23 -1.927 -1.805 2.460
H24 -3.929 -0.387 -0.241
H25 -3.158 -2.009 -0.411
H26 -2.759 -0.788 -1.584
H27 -1.216 1.834 -0.813
H28 -2.303 2.045 0.539
H29 -0.582 1.997 0.932
H30 1.797 -1.403 1.154
H31 1.160 0.247 1.320

Relaxed positions:
C1 2.375 2.242 0.041
O2 1.861 1.291 -0.859
C3 2.191 -0.046 -0.507
C4 1.808 -0.914 -1.692
C5 0.286 -0.985 -1.583
C6 0.018 -1.115 -0.063
Si7 -1.562 -0.274 0.497
C8 -1.856 -0.657 2.306
C9 -2.995 -0.912 -0.521
C10 -1.410 1.576 0.274
C11 1.302 -0.570 0.627
H12 1.963 2.124 1.047
H13 2.099 3.223 -0.336
H14 3.466 2.173 0.104
H15 3.258 -0.097 -0.260
H16 2.169 -0.494 -2.629
H17 2.244 -1.906 -1.559
H18 -0.142 -1.813 -2.144
H19 -0.139 -0.061 -1.982
H20 -0.075 -2.179 0.177
H21 -1.030 -0.301 2.924
H22 -2.769 -0.180 2.666
H23 -1.955 -1.732 2.469
H24 -3.931 -0.437 -0.223
H25 -3.115 -1.991 -0.400
H26 -2.843 -0.711 -1.582
H27 -1.161 1.837 -0.754
H28 -2.350 2.067 0.532
H29 -0.631 1.993 0.914
H30 1.823 -1.367 1.160
H31 1.105 0.216 1.357

Forces:
C1 -0.518 2.122 -0.546
O2 0.595 -2.203 0.586
C3 -0.057 2.966 2.240
C4 2.024 -0.587 0.895
C5 0.652 -4.643 -1.539
C6 0.454 1.523 1.471
Si7 0.338 -3.431 0.598
C8 -3.522 -1.307 -0.885
C9 -0.449 0.229 -2.922
C10 -0.015 1.931 -0.057
C11 0.969 -3.595 -3.922
H12 -0.519 -0.118 -0.064
H13 0.499 -0.759 0.897
H14 0.467 -0.184 -0.424
H15 -1.133 -0.484 -0.822
H16 -0.560 -0.368 0.127
H17 -1.041 0.431 -0.705
H18 -0.007 1.233 0.451
H19 -1.064 1.888 -0.448
H20 0.203 0.710 -0.321
H21 1.842 0.719 1.683
H22 1.464 -0.901 -0.289
H23 0.237 2.120 -0.330
H24 0.240 -0.321 -0.119
H25 0.221 0.505 0.644
H26 -0.452 0.125 1.933
H27 0.344 -0.035 0.645
H28 -0.035 0.147 0.073
H29 -0.391 -0.211 -0.827
H30 -0.296 0.653 0.226
H31 -0.492 1.850 1.753

Work:
C1 0.064
O2 0.036
C3 0.174
C4 0.076
C5 0.287
C6 0.030
Si7 0.164
C8 0.070
C9 0.131
C10 0.003
C11 0.175
H12 0.015
H13 0.016
H14 0.004
H15 0.036
H16 0.010
H17 0.024
H18 -0.028
H19 -0.015
H20 0.023
H21 0.055
H22 0.036
H23 0.073
H24 0.007
H25 0.013
H26 0.026
H27 0.028
H28 0.002
H29 0.017
H30 0.009
H31 0.017

Sum of the work: 1.577 eV. Energy above the relaxed shape: 1.595 eV

OC/C(Cc1ccncc1)=N/O

Positions:
O1 -3.103 0.761 1.502
C2 -2.218 1.260 0.462
C3 -1.516 -0.337 -0.180
C4 -0.482 -0.181 -1.293
C5 0.862 -0.014 -0.554
C6 1.346 -0.877 0.421
C7 2.546 -0.510 1.002
N8 3.328 0.454 0.840
C9 2.800 1.384 -0.272
C10 1.551 1.049 -0.772
N11 -2.084 -1.128 0.351
O12 -1.406 -2.424 -0.293
H13 -3.177 -0.082 1.499
H14 -1.310 1.706 0.912
H15 -2.636 1.544 -0.282
H16 -0.839 0.792 -1.499
H17 -0.477 -0.988 -1.908
H18 0.855 -1.874 0.483
H19 2.965 -1.294 1.548
H20 3.497 2.066 -0.376
H21 1.268 1.990 -1.365
H22 -2.071 -3.180 0.162

Relaxed positions:
O1 -3.049 0.851 1.499
C2 -2.123 1.037 0.463
C3 -1.588 -0.242 -0.115
C4 -0.521 -0.149 -1.166
C5 0.838 0.068 -0.548
C6 1.386 -0.870 0.325
C7 2.637 -0.625 0.874
N8 3.365 0.467 0.621
C9 2.832 1.359 -0.213
C10 1.586 1.208 -0.815
N11 -2.080 -1.317 0.359
O12 -1.521 -2.471 -0.208
H13 -3.174 -0.101 1.594
H14 -1.274 1.626 0.826
H15 -2.584 1.607 -0.351
H16 -0.754 0.689 -1.825
H17 -0.521 -1.061 -1.759
H18 0.848 -1.775 0.569
H19 3.081 -1.342 1.553
H20 3.427 2.241 -0.412
H21 1.212 1.973 -1.482
H22 -2.024 -3.170 0.215

Forces:
O1 1.183 11.039 -0.676
C2 6.079 -8.694 9.999
C3 5.983 14.581 -5.957
C4 0.054 1.441 5.246
C5 -3.817 -4.392 1.033
C6 -1.502 -0.541 -2.133
C7 -1.234 -4.044 0.965
N8 0.510 5.711 -4.518
C9 -1.784 -7.436 5.573
C10 4.613 9.278 -2.678
N11 -5.623 -13.347 5.349
O12 -3.874 -3.242 2.878
H13 -0.447 -8.800 -0.462
H14 -0.937 0.357 -0.553
H15 -5.161 4.343 -8.744
H16 0.457 0.899 -2.240
H17 -0.282 -1.755 -2.295
H18 0.635 0.908 0.638
H19 0.540 -1.092 1.714
H20 2.389 3.864 -1.293
H21 -0.562 -1.968 0.053
H22 2.783 2.890 -1.900

Work:
O1 0.530
C2 1.263
C3 0.284
C4 0.355
C5 -0.131
C6 0.070
C7 0.115
N8 0.541
C9 0.229
C10 0.876
N11 1.271
O12 0.421
H13 0.061
H14 -0.007
H15 0.304
H16 0.338
H17 -0.101
H18 0.070
H19 0.062
H20 0.278
H21 0.029
H22 0.030

Sum of the work: 6.888 eV. Energy above the relaxed shape: 7.318 eV